# Calculated bond dissociation enthalpies (isolated molecules, 298.15 K, ±0.02 eV)

## O=CCC=O

bond	radicals formed	bond dissociation enthalpy (eV)
C-H	O=[C]CC=O + hydrogen atom, [H]	3.862
C-H	O=C[CH]C=O + hydrogen atom, [H]	3.851
C-C	formyl radical, [CH]=O + [CH2]C=O	3.209

## CN(C)C(O)(O)CB(O)O

bond	radicals formed	bond dissociation enthalpy (eV)
B-O	CN(C)C(O)(O)C[B]O + hydroxyl radical, [OH]	6.552
O-H	CN(C)C(O)(O)CB([O])O + hydrogen atom, [H]	5.005
C-B	[CH2]C(O)(O)N(C)C + O[B]O	4.687
O-H	CN(C)C([O])(O)CB(O)O + hydrogen atom, [H]	4.469
C-O	CN(C)[C](O)CB(O)O + hydroxyl radical, [OH]	4.302
C-H	CN(C)C(O)(O)[CH]B(O)O + hydrogen atom, [H]	4.186
C-H	[CH2]N(C)C(O)(O)CB(O)O + hydrogen atom, [H]	4.077
C-C	CN(C)[C](O)O + [CH2]B(O)O	3.729
C-N	C[N]C + OB(O)C[C](O)O	3.585
C-N	methyl radical, [CH3] + C[N]C(O)(O)CB(O)O	3.482

## C[Si](C)(C)CSCc1ccc(N)cc1

bond	radicals formed	bond dissociation enthalpy (eV)
C-H	C[Si](C)(C)CSCc1c[c]c(N)cc1 + hydrogen atom, [H]	4.907
C-H	C[Si](C)(C)CSCc1[c]cc(N)cc1 + hydrogen atom, [H]	4.880
C-N	C[Si](C)(C)CSCc1cc[c]cc1 + amino radical, [NH2]	4.516
C-H	[CH2][Si](C)(C)CSCc1ccc(N)cc1 + hydrogen atom, [H]	4.404
C-C	[CH2]SC[Si](C)(C)C + Nc1cc[c]cc1	4.220
C-Si	methyl radical, [CH3] + C[Si](C)CSCc1ccc(N)cc1	4.020
N-H	C[Si](C)(C)CSCc1ccc([NH])cc1 + hydrogen atom, [H]	3.908
C-H	C[Si](C)(C)[CH]SCc1ccc(N)cc1 + hydrogen atom, [H]	3.879
C-Si	C[Si](C)C + [CH2]SCc1ccc(N)cc1	3.690
C-H	C[Si](C)(C)CS[CH]c1ccc(N)cc1 + hydrogen atom, [H]	3.650
C-S	[CH2][Si](C)(C)C + Nc1ccc(C[S])cc1	3.201
C-S	C[Si](C)(C)C[S] + [CH2]c1ccc(N)cc1	2.560